**Reaction enthalpies from bond strengths (computed, gas phase, 298.15 K, bond dissociation enthalpies in kJ/mol, ±2 kJ/mol)**

OB(O)c1ncon1 + ClCl (chlorine) -> Cl (hydrogen chloride) + OB(O)c1noc(Cl)n1: ΔH -127.8 kJ/mol
  broken: H-C in OB(O)c1ncon1 475.3, Cl-Cl in ClCl (chlorine) 242.0
  formed: H-Cl in Cl (hydrogen chloride) 431.1, C-Cl in OB(O)c1noc(Cl)n1 414.0